Computed positions (Å), a relaxed molecule. Atoms in the order of the SMILES, hydrogens last

C=C(C)[C@@H](O)CC(=O)CBr

Angles: C1–C2–C3 123°, C1–C2–C4 121°, C3–C2–C4 116°, C2–C4–O5 110°, C2–C4–C6 111°, O5–C4–C6 110°, C4–C6–C7 113°, C6–C7–O8 123°, C6–C7–C9 117°, O8–C7–C9 120°, C7–C9–Br10 109°

atom x y z
C1 2.13 -1.91 0.13
C2 0.84 -1.58 0.18
C3 -0.25 -2.49 -0.33
C4 0.39 -0.28 0.77
O5 1.46 0.34 1.44
C6 -0.16 0.65 -0.32
C7 -0.72 1.94 0.23
O8 -0.58 2.28 1.39
C9 -1.45 2.84 -0.73
Br10 -3.18 2.05 -1.13
H11 2.89 -1.26 0.53
H12 2.44 -2.86 -0.29
H13 -0.95 -2.74 0.48
H14 -0.83 -2.02 -1.12
H15 0.17 -3.41 -0.71
H16 -0.42 -0.48 1.48
H17 1.09 1.12 1.88
H18 -0.94 0.16 -0.91
H19 0.65 0.90 -1.01
H20 -0.93 2.93 -1.68
H21 -1.64 3.80 -0.28